## Geometry and vibrations, calculated (isolated molecules, Å, at the energy minimum)

### O=C(/C=N\O)c1cc(CC[C@@H]2CNCOC2)c2c(O)nncc2c1, C16H18N4O4

Frequencies (harmonic, cm-1): 21, 22, 28, 45, 55, 67, 92, 110, 121, 141, 166, 187, 206, 247, 261, 264, 282, 304, 325, 344, 372, 394, 415, 445, 460, 475, 482, 484, 499, 528, 557, 568, 593, 599, 624, 642, 663, 673, 684, 706, 766, 796, 818, 828, 857, 873, 894, 897, 906, 916, 936, 942, 945, 955, 971, 1013, 1030, 1036, 1060, 1066, 1095, 1111, 1119, 1143, 1162, 1171, 1190, 1213, 1230, 1235, 1252, 1264, 1276, 1306, 1314, 1318, 1335, 1340, 1352, 1363, 1375, 1380, 1388, 1398, 1402, 1414, 1416, 1422, 1439, 1472, 1484, 1488, 1500, 1503, 1505, 1511, 1513, 1613, 1630, 1664, 1689, 1731, 2961, 3003, 3011, 3020, 3024, 3053, 3073, 3095, 3098, 3136, 3138, 3176, 3191, 3193, 3196, 3522, 3738, 3836
Zero-point energy: 884 kJ/mol
Entropy at 298.15 K (vibrations below 60 cm^-1 counted as 60): 632.2 J/(mol K)
Rotational constants (GHz): 0.371, 0.119, 0.098

42
O=C(/C=N\O)c1cc(CC[C@@H]2CNCOC2)c2c(O)nncc2c1 C16H18N4O4
O -4.634 0.368 1.606
C -4.454 0.866 0.515
C -5.665 1.276 -0.281
N -6.030 0.816 -1.413
O -5.102 -0.097 -1.919
C -3.092 1.136 -0.016
C -1.984 0.647 0.706
C -0.683 0.871 0.308
C 0.429 0.257 1.115
C 0.939 -1.044 0.488
C 2.068 -1.687 1.283
C 3.357 -0.864 1.251
N 4.487 -1.563 1.858
C 4.625 -2.884 1.316
O 3.455 -3.683 1.424
C 2.380 -3.074 0.734
C -0.481 1.640 -0.875
C 0.777 2.004 -1.459
O 1.920 1.606 -0.866
N 0.928 2.707 -2.547
N -0.152 3.171 -3.232
C -1.338 2.897 -2.769
C -1.587 2.135 -1.593
C -2.899 1.874 -1.158
H -6.362 1.957 0.187
H -5.516 -0.385 -2.736
H -2.181 0.075 1.603
H 1.248 0.961 1.229
H 0.041 0.037 2.111
H 1.281 -0.847 -0.531
H 0.101 -1.745 0.412
H 1.756 -1.806 2.327
H 3.615 -0.657 0.207
H 3.234 0.098 1.747
H 4.352 -1.627 2.859
H 4.891 -2.788 0.257
H 5.407 -3.422 1.843
H 1.524 -3.739 0.836
H 2.627 -2.993 -0.335
H 2.625 1.967 -1.420
H -2.170 3.287 -3.342
H -3.736 2.251 -1.730

### COCC/C(O)=C/[C@@H]1CO1, C7H12O3

Frequencies (harmonic, cm-1): 44, 46, 81, 94, 142, 202, 236, 279, 308, 341, 425, 446, 522, 629, 698, 746, 776, 788, 857, 863, 900, 959, 1009, 1038, 1070, 1100, 1107, 1162, 1172, 1180, 1186, 1194, 1210, 1255, 1279, 1291, 1371, 1381, 1421, 1429, 1454, 1470, 1481, 1500, 1512, 1523, 1530, 1741, 2987, 2994, 3034, 3047, 3050, 3118, 3118, 3137, 3140, 3206, 3220, 3599
Zero-point energy: 491 kJ/mol
Entropy at 298.15 K (vibrations below 60 cm^-1 counted as 60): 432.1 J/(mol K)
Rotational constants (GHz): 2.410, 0.693, 0.632

22
COCC/C(O)=C/[C@@H]1CO1 C7H12O3
C 0.123 -2.384 -2.189
O 0.024 -1.057 -1.730
C -1.312 -0.717 -1.432
C -1.343 0.701 -0.897
C -0.623 0.829 0.405
O -1.180 0.051 1.366
C 0.443 1.621 0.591
C 1.210 1.744 1.847
C 1.966 0.619 2.411
O 0.716 1.017 2.997
H 1.170 -2.580 -2.399
H -0.232 -3.090 -1.432
H -0.461 -2.532 -3.103
H -1.720 -1.408 -0.686
H -1.928 -0.789 -2.337
H -2.388 0.984 -0.749
H -0.904 1.377 -1.629
H -0.674 0.197 2.183
H 0.794 2.203 -0.248
H 1.556 2.738 2.103
H 2.826 0.804 3.040
H 1.936 -0.327 1.887

### CC(=O)Nc1ccnc(NC(C)=O)c1, C9H11N3O2

Frequencies (harmonic, cm-1): 25, 31, 44, 59, 80, 91, 104, 193, 247, 252, 280, 339, 359, 414, 471, 536, 548, 558, 571, 618, 652, 664, 686, 696, 757, 829, 868, 892, 923, 981, 997, 1002, 1011, 1019, 1054, 1059, 1059, 1126, 1207, 1244, 1262, 1292, 1314, 1350, 1404, 1406, 1443, 1476, 1479, 1492, 1497, 1502, 1557, 1566, 1642, 1656, 1754, 1775, 3054, 3058, 3128, 3136, 3162, 3172, 3182, 3229, 3270, 3625, 3630
Zero-point energy: 521 kJ/mol
Entropy at 298.15 K (vibrations below 60 cm^-1 counted as 60): 500.5 J/(mol K)
Rotational constants (GHz): 1.460, 0.340, 0.276

25
CC(=O)Nc1ccnc(NC(C)=O)c1 C9H11N3O2
C -3.399 -2.685 1.429
C -1.926 -2.412 1.617
O -1.247 -3.012 2.422
N -1.445 -1.406 0.811
C -0.155 -0.875 0.761
C 0.905 -1.324 1.547
C 2.130 -0.696 1.377
N 2.366 0.301 0.524
C 1.333 0.711 -0.215
N 1.671 1.760 -1.077
C 0.877 2.418 -1.977
C 1.593 3.477 -2.778
O -0.302 2.169 -2.147
C 0.059 0.167 -0.141
H -3.608 -3.694 1.765
H -3.711 -2.569 0.392
H -3.970 -1.988 2.041
H -2.104 -0.985 0.179
H 0.779 -2.125 2.254
H 2.979 -1.016 1.967
H 2.636 2.032 -0.997
H 1.829 3.067 -3.759
H 2.514 3.816 -2.309
H 0.920 4.317 -2.916
H -0.727 0.551 -0.771

### C=C(NN)[C@@H]1CN[C@H](CCO)[C@@H]1CCO, C10H21N3O2

Frequencies (harmonic, cm-1): 53, 66, 72, 96, 104, 112, 153, 170, 182, 201, 221, 234, 285, 300, 315, 346, 358, 377, 429, 441, 517, 534, 546, 567, 655, 666, 690, 729, 753, 778, 796, 808, 848, 886, 902, 934, 947, 960, 999, 1015, 1025, 1041, 1053, 1071, 1095, 1098, 1102, 1139, 1149, 1156, 1183, 1198, 1221, 1248, 1255, 1260, 1285, 1302, 1307, 1322, 1328, 1345, 1357, 1366, 1372, 1401, 1410, 1415, 1428, 1437, 1451, 1452, 1471, 1478, 1490, 1518, 1532, 1539, 1550, 1683, 1700, 3014, 3015, 3022, 3023, 3034, 3039, 3048, 3069, 3076, 3087, 3093, 3095, 3104, 3178, 3268, 3420, 3515, 3543, 3563, 3764, 3841
Zero-point energy: 850 kJ/mol
Entropy at 298.15 K (vibrations below 60 cm^-1 counted as 60): 530.1 J/(mol K)
Rotational constants (GHz): 1.075, 0.343, 0.292

36
C=C(NN)[C@@H]1CN[C@H](CCO)[C@@H]1CCO C10H21N3O2
C -2.978 1.201 0.357
C -1.993 0.906 -0.507
N -1.748 1.630 -1.672
N -2.269 2.938 -1.780
C -1.093 -0.292 -0.380
C -1.257 -1.123 0.901
N -0.007 -1.901 1.035
C 0.871 -1.507 -0.084
C 2.332 -1.769 0.233
C 2.538 -3.159 0.837
O 1.789 -4.166 0.185
C 0.438 -0.081 -0.471
C 1.018 0.986 0.459
C 0.690 2.423 0.097
O 1.060 2.634 -1.264
H -3.649 2.031 0.200
H -3.161 0.574 1.214
H -0.771 1.647 -1.924
H -3.208 2.874 -2.151
H -2.350 3.344 -0.850
H -1.344 -0.941 -1.226
H -2.122 -1.781 0.835
H -1.395 -0.475 1.767
H 0.445 -1.646 1.904
H 0.611 -2.148 -0.931
H 2.908 -1.669 -0.689
H 2.721 -1.034 0.942
H 3.584 -3.448 0.755
H 2.288 -3.138 1.902
H 0.867 -3.983 0.399
H 0.748 0.138 -1.493
H 2.104 0.893 0.449
H 0.693 0.817 1.490
H -0.372 2.628 0.244
H 1.255 3.093 0.750
H 0.757 3.504 -1.530